Computed bond strengths (gas phase, 298.15 K, machine-learned potential, ±2 kJ/mol)

CS(=O)(=O)c1ncc(F)cn1

| bond | radicals formed | bond dissociation enthalpy (kJ/mol) |
| --- | --- | --- |
| C-S | [CH3] (methyl radical) + O=[S](=O)c1ncc(F)cn1 | 311.0 |
| C-S | C[S](=O)=O + Fc1cn[c]nc1 | 309.9 |
| C-F | CS(=O)(=O)c1nc[c]cn1 + [F] (fluorine atom) | 522.4 |
| C-H | [CH2]S(=O)(=O)c1ncc(F)cn1 + [H] (hydrogen atom) | 439.6 |
| C-H | CS(=O)(=O)c1n[c]c(F)cn1 + [H] (hydrogen atom) | 455.2 |

CS(=O)(=O)c1ncc(S)cn1

| bond | radicals formed | bond dissociation enthalpy (kJ/mol) |
| --- | --- | --- |
| C-S | [CH3] (methyl radical) + O=[S](=O)c1ncc(S)cn1 | 310.5 |
| C-S | C[S](=O)=O + Sc1cn[c]nc1 | 310.7 |
| C-S | CS(=O)(=O)c1nc[c]cn1 + [SH] (sulfanyl radical) | 372.2 |
| C-H | [CH2]S(=O)(=O)c1ncc(S)cn1 + [H] (hydrogen atom) | 440.1 |
| C-H | CS(=O)(=O)c1n[c]c(S)cn1 + [H] (hydrogen atom) | 449.7 |
| S-H | CS(=O)(=O)c1ncc([S])cn1 + [H] (hydrogen atom) | 343.7 |

CS(=O)(=O)c1ncc([N+](=O)[O-])cn1

| bond | radicals formed | bond dissociation enthalpy (kJ/mol) |
| --- | --- | --- |
| C-S | [CH3] (methyl radical) + O=[N+]([O-])c1cnc([S](=O)=O)nc1 | 313.1 |
| C-S | C[S](=O)=O + O=[N+]([O-])c1cn[c]nc1 | 304.6 |
| C-H | [CH2]S(=O)(=O)c1ncc([N+](=O)[O-])cn1 + [H] (hydrogen atom) | 440.4 |
| C-H | CS(=O)(=O)c1n[c]c([N+](=O)[O-])cn1 + [H] (hydrogen atom) | 461.0 |
| C-N | CS(=O)(=O)c1nc[c]cn1 + O=[N+][O-] | 290.1 |

CSc1cnc(-c2ccccc2)nc1

| bond | radicals formed | bond dissociation enthalpy (kJ/mol) |
| --- | --- | --- |
| C-S | [CH3] (methyl radical) + [S]c1cnc(-c2ccccc2)nc1 | 275.6 |
| C-S | C[S] + [c]1cnc(-c2ccccc2)nc1 | 364.9 |
| C-C | CSc1cn[c]nc1 + [c]1ccccc1 (phenyl radical) | 492.9 |
| C-H | [CH2]Sc1cnc(-c2ccccc2)nc1 + [H] (hydrogen atom) | 392.4 |
| C-H | CSc1[c]nc(-c2ccccc2)nc1 + [H] (hydrogen atom) | 437.2 |
| C-H | CSc1cnc(-c2[c]cccc2)nc1 + [H] (hydrogen atom) | 473.9 |
| C-H | CSc1cnc(-c2c[c]ccc2)nc1 + [H] (hydrogen atom) | 468.9 |
| C-H | CSc1cnc(-c2cc[c]cc2)nc1 + [H] (hydrogen atom) | 471.6 |